# Calculated isomers (isolated molecules, 298.15 K, machine-learned potential, ±1.2 kJ/mol)

## C12H20N6O2S

| isomer | relative enthalpy (kJ/mol) |
| --- | --- |
| O=C(NCCc1ncns1)N[C@H]1OCC[C@H]2NCNC[C@H]21 | 19.4 |
| O=C(NCCc1ncns1)N[C@H]1OCC[C@@H]2NCNC[C@H]12 | 9.7 |
| O=C(NCCc1ncns1)N[C@H]1OCC[C@@H]2NCNC[C@@H]12 | 3.9 |
| O=C(NCCc1ncns1)N[C@H]1OCC[C@H]2NCNC[C@@H]21 | 0.0 |

## C15H27F2N3O2Si

| isomer | relative enthalpy (kJ/mol) |
| --- | --- |
| COC(F)(F)c1nc(N(C)[C@H]2CCOCC[C@H]2[Si](C)(C)C)c[nH]1 | 4.7 |
| COC(F)(F)c1nc(N(C)[C@H]2CCOCC[C@@H]2[Si](C)(C)C)c[nH]1 | 0.0 |

## C9H10N2O3S

| isomer | relative enthalpy (kJ/mol) |
| --- | --- |
| C[S@](=O)[C@H]1CN1c1ccc([N+](=O)[O-])cc1 | 2.0 |
| C[S@](=O)[C@@H]1CN1c1ccc([N+](=O)[O-])cc1 | 0.0 |

## C11H19NO2

| isomer | relative enthalpy (kJ/mol) |
| --- | --- |
| CO[C@]1(C#N)CCCO[C@@H](C(C)C)C1 | 6.7 |
| CO[C@]1(C#N)CCCO[C@H](C(C)C)C1 | 0.0 |

## C15H19N3O2

| isomer | relative enthalpy (kJ/mol) |
| --- | --- |
| CC(=O)[C@H]1C[C@H]2CCCC[C@@H]2C[C@@H](C#N)c2onnc21 | 16.5 |
| CC(=O)[C@H]1C[C@H]2CCCC[C@@H]2C[C@H](C#N)c2onnc21 | 3.6 |
| CC(=O)[C@H]1C[C@H]2CCCC[C@H]2C[C@H](C#N)c2onnc21 | 3.1 |
| CC(=O)[C@H]1C[C@@H]2CCCC[C@H]2C[C@H](C#N)c2onnc21 | 0.0 |

## C13H13N3

| isomer | relative enthalpy (kJ/mol) |
| --- | --- |
| CN(/C=C\c1ccc(C#N)cc1)CCC#N | 16.2 |
| CN(/C=C/c1ccc(C#N)cc1)CCC#N | 0.0 |